Calculated conformers (isolated molecules, atoms numbered as in the SMILES, hydrogens last, from a machine-learned potential, ±0.1 kcal/mol)

CS(=O)(=O)CO/C=C\S:

| conformer | shape | ΔE (kcal/mol) |
| --- | --- | --- |
| 1 | C1-S2-C5-O6 -54°; S2-C5-O6-C7 -79°; C5-O6-C7-C8 179°; C7-C8-S9-H17 5° | 0.00 |
| 2 | C1-S2-C5-O6 52°; S2-C5-O6-C7 76°; C5-O6-C7-C8 -176°; C7-C8-S9-H17 -6° | 0.02 |
| 3 | C1-S2-C5-O6 -50°; S2-C5-O6-C7 -75°; C5-O6-C7-C8 159°; C7-C8-S9-H17 -166° | 0.51 |
| 4 | C1-S2-C5-O6 -59°; S2-C5-O6-C7 174°; C5-O6-C7-C8 158°; C7-C8-S9-H17 -5° | 2.29 |
| 5 | C1-S2-C5-O6 -54°; S2-C5-O6-C7 -173°; C5-O6-C7-C8 -150°; C7-C8-S9-H17 169° | 3.23 |

CO[C@@](O[C@@]1(CO)C[C@@H]1N)(C(F)F)n1cc(C(=O)OCO)cn1:

| conformer | shape | ΔE (kcal/mol) |
| --- | --- | --- |
| 1 | C1-O2-C3-O4 32°; O2-C3-O4-C5 -147°; C3-O4-C5-C6 79°; O4-C5-C6-O7 162°; C5-C6-O7-H29 55°; hydrogen bond O7-H···N10 2.01 Å; hydrogen bond O21-H···O18 2.22 Å | 0.00 |
| 2 | C1-O2-C3-O4 -174°; O2-C3-O4-C5 67°; C3-O4-C5-C6 -58°; O4-C5-C6-O7 -52°; C5-C6-O7-H29 70°; hydrogen bond O7-H···O2 2.14 Å; hydrogen bond O21-H···O18 2.21 Å | 0.17 |
| 3 | C1-O2-C3-O4 46°; O2-C3-O4-C5 -130°; C3-O4-C5-C6 71°; O4-C5-C6-O7 167°; C5-C6-O7-H29 51°; hydrogen bond O7-H···N10 1.95 Å; hydrogen bond O21-H···O18 2.21 Å | 0.46 |
| 4 | C1-O2-C3-O4 -64°; O2-C3-O4-C5 -66°; C3-O4-C5-C6 74°; O4-C5-C6-O7 -84°; C5-C6-O7-H29 62°; hydrogen bond O7-H···O2 1.92 Å | 2.01 |
| 5 | C1-O2-C3-O4 40°; O2-C3-O4-C5 -135°; C3-O4-C5-C6 -84°; O4-C5-C6-O7 177°; C5-C6-O7-H29 54°; hydrogen bond O7-H···N10 1.97 Å; hydrogen bond O21-H···O18 2.21 Å | 2.65 |

N#CCNc1cccc(S)c1:

| conformer | shape | ΔE (kcal/mol) |
| --- | --- | --- |
| 1 | C2-C3-N4-C5 62°; C3-N4-C5-C6 15°; C8-C9-S10-H18 -6° | 0.00 |
| 2 | C2-C3-N4-C5 62°; C3-N4-C5-C6 -167°; C8-C9-S10-H18 -3° | 0.07 |
| 3 | C2-C3-N4-C5 62°; C3-N4-C5-C6 -168°; C8-C9-S10-H18 160° | 0.07 |
| 4 | C2-C3-N4-C5 -172°; C3-N4-C5-C6 164°; C8-C9-S10-H18 -2° | 0.80 |
| 5 | C2-C3-N4-C5 -83°; C3-N4-C5-C6 21°; C8-C9-S10-H18 0° | 0.92 |

CO[C@@H]1C[C@@H]2[C@@H](F)CCN[C@]23CCC[C@@]13[C@@H](C)c1cnncn1:

| conformer | shape | ΔE (kcal/mol) |
| --- | --- | --- |
| 1 | C1-O2-C3-C4 -161°; C14-C15-C16-C17 67°; C15-C16-C18-C19 -106° | 0.00 |
| 2 | C1-O2-C3-C4 -68°; C14-C15-C16-C17 -22°; C15-C16-C18-C19 115° | 2.33 |
| 3 | C1-O2-C3-C4 -65°; C14-C15-C16-C17 61°; C15-C16-C18-C19 -102° | 2.64 |
| 4 | C1-O2-C3-C4 -70°; C14-C15-C16-C17 -116°; C15-C16-C18-C19 75° | 3.31 |

CO[C@@H]1C[C@@H]2[C@H](F)CCN[C@@]23CCC[C@@]13[C@H](C)c1cnncn1:

| conformer | shape | ΔE (kcal/mol) |
| --- | --- | --- |
| 1 | C1-O2-C3-C4 -78°; C14-C15-C16-C17 67°; C15-C16-C18-C19 -104°; C4 on C5 axial; F7 on C6 equatorial; C12 on C11 axial; C15 on C11 equatorial; hydrogen bond N10-H···O2 2.27 Å | 0.00 |
| 2 | C1-O2-C3-C4 -74°; C14-C15-C16-C17 64°; C15-C16-C18-C19 83°; C4 on C5 axial; F7 on C6 equatorial; C12 on C11 axial; C15 on C11 equatorial; hydrogen bond N10-H···N23 2.23 Å | 2.86 |
| 3 | C1-O2-C3-C4 -66°; C14-C15-C16-C17 -70°; C15-C16-C18-C19 -129°; C4 on C5 axial; F7 on C6 equatorial; C12 on C11 axial; C15 on C11 equatorial; hydrogen bond N10-H···N23 2.00 Å | 4.02 |
| 4 | C1-O2-C3-C4 -77°; C14-C15-C16-C17 67°; C15-C16-C18-C19 73°; C4 on C5 axial; F7 on C6 equatorial; C12 on C11 axial; C15 on C11 equatorial | 4.25 |

CO[C@@H]1C[C@H]2[C@@H](F)CCN[C@@]23CCC[C@]13[C@@H](C)c1cnncn1:

| conformer | shape | ΔE (kcal/mol) |
| --- | --- | --- |
| 1 | C1-O2-C3-C4 -156°; C14-C15-C16-C17 151°; C15-C16-C18-C19 96°; hydrogen bond N10-H···O2 2.27 Å | 0.00 |
| 2 | C1-O2-C3-C4 -84°; C14-C15-C16-C17 151°; C15-C16-C18-C19 97°; hydrogen bond N10-H···O2 2.22 Å | 0.13 |
| 3 | C1-O2-C3-C4 -156°; C14-C15-C16-C17 -103°; C15-C16-C18-C19 119°; hydrogen bond N10-H···O2 2.20 Å | 1.68 |
| 4 | C1-O2-C3-C4 -158°; C14-C15-C16-C17 164°; C15-C16-C18-C19 145° | 2.20 |
| 5 | C1-O2-C3-C4 -82°; C14-C15-C16-C17 150°; C15-C16-C18-C19 10°; hydrogen bond N10-H···O2 2.29 Å | 2.62 |